## Tautomers, calculated (isolated molecules, 298.15 K, ±1.7 kJ/mol)

tautomer A: tautomer B, ΔH (A to B) (kJ/mol), ΔG (A to B) (kJ/mol), B at equilibrium (%)
- ONC=Nc1cocn1: ON=CNc1cocn1, -25.3, -28.1, >99
- O=NCNc1cocn1: ON=CNc1cocn1, -97.2, -96.8, >99